Calculated conformers (isolated molecules, atoms numbered as in the SMILES, hydrogens last, ±0.1 kcal/mol)

CN(C)c1sc(OC(F)(F)F)cc1Cl:

conformer: shape, relative energy (kcal/mol)
1: C1-N2-C4-S5 23°; S5-C6-O7-C8 88°; C6-O7-C8-F9 178°, 0.00
2: C1-N2-C4-S5 -115°; S5-C6-O7-C8 98°; C6-O7-C8-F9 -178°, 1.56
3: C1-N2-C4-S5 -113°; S5-C6-O7-C8 93°; C6-O7-C8-F9 -62°, 1.58
4: C1-N2-C4-S5 -114°; S5-C6-O7-C8 -173°; C6-O7-C8-F9 59°, 2.49

O=C(NC1CCCCC1)[C@H]1CCC[C@]2(Cl)CCCC[C@H]12:

1: O1-C2-N3-C4 -7°; C2-N3-C4-C5 -78°; O1-C2-C10-C11 2°; N3 on C4 equatorial; C2 on C10 axial; Cl15 on C14 axial; C16 on C14 equatorial; C19 on C20 axial; C13 on C14 axial; Cl15 on C14 equatorial; C10 on C20 equatorial, 0.00
2: O1-C2-N3-C4 -12°; C2-N3-C4-C5 -148°; O1-C2-C10-C11 7°; N3 on C4 equatorial; C2 on C10 axial; Cl15 on C14 axial; C16 on C14 equatorial; C19 on C20 axial; C13 on C14 axial; Cl15 on C14 equatorial; C10 on C20 equatorial, 0.19
3: O1-C2-N3-C4 8°; C2-N3-C4-C5 -85°; O1-C2-C10-C11 179°; N3 on C4 equatorial; C2 on C10 axial; Cl15 on C14 axial; C16 on C14 equatorial; C19 on C20 axial; C13 on C14 axial; Cl15 on C14 equatorial; C10 on C20 equatorial, 0.25
4: O1-C2-N3-C4 8°; C2-N3-C4-C5 -121°; O1-C2-C10-C11 180°; N3 on C4 equatorial; C2 on C10 axial; Cl15 on C14 axial; C16 on C14 equatorial; C19 on C20 axial; C13 on C14 axial; Cl15 on C14 equatorial; C10 on C20 equatorial, 0.50
5: O1-C2-N3-C4 -4°; C2-N3-C4-C5 -78°; O1-C2-C10-C11 113°, 6.68

O=C(NC1CCCCC1)[C@H]1CCC[C@@]2(Cl)CCCC[C@H]12:

1: O1-C2-N3-C4 -5°; C2-N3-C4-C5 160°; O1-C2-C10-C11 -58°; N3 on C4 equatorial; C2 on C10 equatorial; Cl15 on C14 axial; C16 on C14 equatorial; C19 on C20 equatorial; C13 on C14 equatorial; Cl15 on C14 axial; C10 on C20 equatorial, 0.00
2: O1-C2-N3-C4 6°; C2-N3-C4-C5 80°; O1-C2-C10-C11 -66°; N3 on C4 equatorial; C2 on C10 equatorial; Cl15 on C14 axial; C16 on C14 equatorial; C19 on C20 equatorial; C13 on C14 equatorial; Cl15 on C14 axial; C10 on C20 equatorial, 0.11
3: O1-C2-N3-C4 0°; C2-N3-C4-C5 -63°; O1-C2-C10-C11 -64°; N3 on C4 equatorial; C2 on C10 equatorial; Cl15 on C14 axial; C16 on C14 equatorial; C19 on C20 equatorial; C13 on C14 equatorial; Cl15 on C14 axial; C10 on C20 equatorial, 1.65

O=C(O)C/C(=N\O)[C@H]1CO1:

1: O1-C2-O3-H11 0°; O1-C2-C4-C5 -29°; C2-C4-C5-N6 -77°; C5-N6-O7-H14 180°; C4-C5-C8-C9 -38°, 0.00
2: O1-C2-O3-H11 -5°; O1-C2-C4-C5 121°; C2-C4-C5-N6 133°; C5-N6-O7-H14 -178°; C4-C5-C8-C9 -26°, 1.74
3: O1-C2-O3-H11 0°; O1-C2-C4-C5 7°; C2-C4-C5-N6 106°; C5-N6-O7-H14 -180°; C4-C5-C8-C9 -138°, 2.53
4: O1-C2-O3-H11 1°; O1-C2-C4-C5 -149°; C2-C4-C5-N6 81°; C5-N6-O7-H14 179°; C4-C5-C8-C9 -138°, 3.39

CC(C)(CC(N)=O)C1CCCCC1:

1: C1-C2-C4-C5 -176°; C2-C4-C5-N6 -94°; C4-C5-N6-H22 177°; C1-C2-C8-C9 62°; C2 on C8 equatorial, 0.00
2: C1-C2-C4-C5 48°; C2-C4-C5-N6 -109°; C4-C5-N6-H22 10°; C1-C2-C8-C9 176°; C2 on C8 equatorial, 0.57
3: C1-C2-C4-C5 -177°; C2-C4-C5-N6 -83°; C4-C5-N6-H22 -177°; C1-C2-C8-C9 -162°; C2 on C8 equatorial, 1.10
4: C1-C2-C4-C5 67°; C2-C4-C5-N6 -90°; C4-C5-N6-H22 -180°; C1-C2-C8-C9 58°; C2 on C8 equatorial, 1.19
5: C1-C2-C4-C5 -72°; C2-C4-C5-N6 86°; C4-C5-N6-H22 179°; C1-C2-C8-C9 41°; C2 on C8 equatorial, 2.31

CC(=O)Nc1ccc(C[C@H]([C@H]2CCSC2)[Si](C)(C)C)cc1CCO:

1: C1-C2-N4-C5 180°; C2-N4-C5-C6 -32°; C7-C8-C9-C10 -119°; C8-C9-C10-C11 -169°; C9-C10-C11-C12 -55°; hydrogen bond N4-H···O24 1.97 Å, 0.00
2: C1-C2-N4-C5 178°; C2-N4-C5-C6 -31°; C7-C8-C9-C10 -66°; C8-C9-C10-C11 -52°; C9-C10-C11-C12 -180°; hydrogen bond N4-H···O24 1.97 Å, 0.43
3: C1-C2-N4-C5 171°; C2-N4-C5-C6 -111°; C7-C8-C9-C10 -66°; C8-C9-C10-C11 -61°; C9-C10-C11-C12 -42°, 1.18
4: C1-C2-N4-C5 180°; C2-N4-C5-C6 -31°; C7-C8-C9-C10 -112°; C8-C9-C10-C11 50°; C9-C10-C11-C12 59°; hydrogen bond N4-H···O24 1.95 Å, 1.80
5: C1-C2-N4-C5 180°; C2-N4-C5-C6 -3°; C7-C8-C9-C10 -76°; C8-C9-C10-C11 -63°; C9-C10-C11-C12 161°, 4.01